Isomers (calculated, gas phase, 298.15 K)

C12H15NO4 (±3 kJ/mol):

isomer,enthalpy above the lowest of these (kJ/mol)
CC(=O)NCOC(=O)[C@@H](O)Cc1ccccc1,0
COC(=O)COC(=O)c1cccc(N(C)C)c1,85
Cc1cc(C(=O)O)c(O)c([C@@H](C)C/C=N/O)c1,122
CC(C)(C)c1cccc(C(=O)OC[N+](=O)[O-])c1,290

C7H11NO3 (±2 kJ/mol):

isomer,enthalpy above the lowest of these (kJ/mol)
C/N=C(\CC(C)=O)CC(=O)O,0
C#CCCC(O)(O)NC(C)=O,76
C=CC[C@@H](N[C@@H]1CO1)C(=O)O,142

C12H18N4 (±1.1 kJ/mol):

isomer,enthalpy above the lowest of these (kJ/mol)
C(=C\N1CCCCC1)/[C@@H]1CNc2[nH]cnc21,0
C(=C/N1CCCCC1)/[C@@H]1CNc2[nH]cnc21,8

C12H17NO2 (±3 kJ/mol):

isomer,enthalpy above the lowest of these (kJ/mol)
Cc1ccc(N(C(=O)O)C(C)(C)C)cc1,0
CC(=O)Nc1cccc(OCC(C)C)c1,58
CC(=O)C[C@@H](CO)Cc1ccc(N)cc1,79
CN(C)[C@@H](CCc1ccccc1)C(=O)O,82
COC/C=C/N(C)COc1ccccc1,266
CO/C=C/N(C)Cc1ccc(OC)cc1,288
CON1CCO[C@@H](Cc2ccccc2)C1,305
COc1ccc(C[C@@H](N=O)C(C)C)cc1,336